Calculated forces (±0.2 kcal/mol/Å), one bond to hydrogen stretched or pressed. Atoms in the order of the SMILES, hydrogens last

| molecule | bond | relaxed length (Å) | length (Å) | force on H, away from its neighbour (kcal/mol/Å) | energy above the relaxed shape (kcal/mol) |
| --- | --- | --- | --- | --- | --- |
| C(=C/[C@@H]1CO1)/C=C/Oc1ccccc1 | C11–H23 | 1.081 | 1.297 | -96.7 | 12.8 |